Computed conformers (gas phase, atoms numbered as in the SMILES, hydrogens last, machine-learned potential, ±0.1 kcal/mol)

C[C@H](N=[N+]=[N-])c1cccs1

conformer	shape	ΔE (kcal/mol)
1	C1-C2-N3-N4 -178°; C1-C2-C6-C7 -132°	0.00
2	C1-C2-N3-N4 -176°; C1-C2-C6-C7 71°	0.89

CN[C@H]1CCCO[C@@H]1NC(C)(C)C

conformer	shape	ΔE (kcal/mol)
1	C1-N2-C3-C4 -57°; O7-C8-N9-C10 82°; C8-N9-C10-C11 -172°; N2 on C3 equatorial; N9 on C8 equatorial	0.00
2	C1-N2-C3-C4 148°; O7-C8-N9-C10 81°; C8-N9-C10-C11 -171°; N2 on C3 equatorial; N9 on C8 equatorial	0.41
3	C1-N2-C3-C4 70°; O7-C8-N9-C10 90°; C8-N9-C10-C11 -176°; N2 on C3 equatorial; N9 on C8 equatorial; hydrogen bond N9-H···N2 2.27 Å	0.92
4	C1-N2-C3-C4 129°; O7-C8-N9-C10 96°; C8-N9-C10-C11 -174°; N2 on C3 equatorial; N9 on C8 equatorial	4.06
5	C1-N2-C3-C4 -58°; O7-C8-N9-C10 -40°; C8-N9-C10-C11 -47°; N2 on C3 equatorial; N9 on C8 equatorial	4.31